Reaction energies, computed (gas phase, 298.15 K, ±0.03 eV)

reaction: type | heat of reaction (eV) | ΔG (eV)
CN(C)C(C)(C)Cc1cccc([N+](=O)[O-])c1 + O (water) = CN(C)C(C)(C)Cc1ccccc1 + O[N+](=O)[O-] (nitric acid): reverse of the nitration of the aromatic ring with nitric acid | 1.382 | 1.310
CN(C)C(C)(C)Cc1ccc(Cl)cc1 + Cl (hydrogen chloride) = CN(C)C(C)(C)Cc1ccccc1 + ClCl (chlorine): reverse of the chlorination of the aromatic ring | 1.294 | 1.271
CN(C)C(C)(C)Cc1ccc([N+](=O)[O-])cc1 + O (water) = CN(C)C(C)(C)Cc1ccccc1 + O[N+](=O)[O-] (nitric acid): reverse of the nitration of the aromatic ring with nitric acid | 1.377 | 1.309
CN(C)C(C)(C)Cc1ccccc1Cl + Cl (hydrogen chloride) = CN(C)C(C)(C)Cc1ccccc1 + ClCl (chlorine): reverse of the chlorination of the aromatic ring | 1.295 | 1.258
CC (ethane) + CC(Br)CN(C)C = CN(C)CC(C)(C)Br + C (methane): reverse of the exchange of groups with methane | -0.217 | -0.162
CN(C)C(Cl)C(C)(C)Br + Cl (hydrogen chloride) = CN(C)CC(C)(C)Br + ClCl (chlorine): reverse of the chlorination of a saturated carbon | 1.369 | 1.316
CN(CCl)CC(C)(C)Br + Cl (hydrogen chloride) = CN(C)CC(C)(C)Br + ClCl (chlorine): reverse of the chlorination of a saturated carbon | 1.503 | 1.471
CC(C)(C)Br + CN(C)C (trimethylamine) = CN(C)CC(C)(C)Br + C (methane): reverse of the exchange of groups with methane | -0.092 | -0.068
CN(C)C(Cl)C(C)(C)C + Cl (hydrogen chloride) = CN(C)CC(C)(C)C + ClCl (chlorine): reverse of the chlorination of a saturated carbon | 1.471 | 1.443
CN(C)CC(C)(C)CCl + Cl (hydrogen chloride) = CN(C)CC(C)(C)C + ClCl (chlorine): reverse of the chlorination of a saturated carbon | 1.301 | 1.271
CC(C)(C)C (neopentane) + CN(C)C (trimethylamine) = CN(C)CC(C)(C)C + C (methane): reverse of the exchange of groups with methane | -0.062 | -0.068
CNC(=O)C(C)(C)CN(C)C + O (water) = CN(C)CC(C)(C)C(=O)O + CN (methylamine): reverse of the condensation of the acid with methylamine | 0.283 | 0.272
CC(=O)O (acetic acid) + CC(C)CN(C)C = CN(C)CC(C)(C)C(=O)O + C (methane): reverse of the exchange of groups with methane | -0.170 | 0.001
CC(C)C(=O)O + CCN(C)C = CN(C)CC(C)(C)C(=O)O + C (methane): reverse of the exchange of groups with methane | -0.217 | -0.058
CC(C)CN(C)C + O=C=O (carbon dioxide) = CN(C)CC(C)(C)C(=O)O: reverse of the loss of carbon dioxide | 0.224 | 0.742